# Electron affinities of radicals, calculated (gas phase, 298.15 K, from a machine-learned potential, ±0.7 kcal/mol)

radical: anion | electron affinity (kcal/mol)
- [NH]C(=O)c1cc(NC(=O)c2nnns2)n[nH]1: [NH-]C(=O)c1cc(NC(=O)c2nnns2)n[nH]1 | 85.4
- NC(=O)C1=CC(NC(=O)c2nnns2)=N[N]1: NC(=O)c1cc(NC(=O)c2nnns2)n[n-]1 | 86.7
- NC(=O)c1ccc(C#CC(=O)[N]c2nnno2)cn1: NC(=O)c1ccc(C#CC(=O)[N-]c2nnno2)cn1 | 104.3
- NC(=O)c1ccc2c([N]O)ccnc2n1: NC(=O)c1ccc2c([N-]O)ccnc2n1 | 60.0
- NC(=O)c1ccc2c(N[O])ccnc2n1: NC(=O)c1ccc2c(N[O-])ccnc2n1 | 52.9
- [NH]C(=O)c1ccc2c[nH]c(CC(Cl)c3c[nH]c(NO)n3)c2n1: [NH-]C(=O)c1ccc2c[nH]c(CC(Cl)c3c[nH]c(NO)n3)c2n1 | 84.5
- NC(=O)c1ccc2c(n1)=C(CC(Cl)c1c[nH]c(NO)n1)[N]C=2: NC(=O)c1ccc2c[n-]c(CC(Cl)c3c[nH]c(NO)n3)c2n1 | 66.7
- NC(=O)c1ccc2c[nH]c(CC(Cl)C3=C[N]C(NO)=N3)c2n1: NC(=O)c1ccc2c[nH]c(CC(Cl)c3c[n-]c(NO)n3)c2n1 | 76.1
- NC(=O)c1ccc2c[nH]c(CC(Cl)c3c[nH]c([N]O)n3)c2n1: NC(=O)c1ccc2c[nH]c(CC(Cl)c3c[nH]c([N-]O)n3)c2n1 | 54.4
- NC(=O)c1ccc2c[nH]c(CC(Cl)c3c[nH]c(N[O])n3)c2n1: NC(=O)c1ccc2c[nH]c(CC(Cl)c3c[nH]c(N[O-])n3)c2n1 | 47.7
- [NH]C(=O)c1cccc(C(F)F)c1: [NH-]C(=O)c1cccc(C(F)F)c1 | 77.0
- [NH]C(=O)c1cccc(N)c1CCc1ccccc1: [NH-]C(=O)c1cccc(N)c1CCc1ccccc1 | 71.6
- [NH]c1cccc(C(N)=O)c1CCc1ccccc1: [NH-]c1cccc(C(N)=O)c1CCc1ccccc1 | 47.1
- [NH]C(=O)c1cccc(OC2CCNC2)c1: [NH-]C(=O)c1cccc(OC2CCNC2)c1 | 72.5
- NC(=O)c1cccc(OC2CC[N]C2)c1: NC(=O)c1cccc(OC2CC[N-]C2)c1 | 24.6